Electron affinities of radicals, computed (isolated molecules, 298.15 K, from a machine-learned potential, ±0.5 kcal/mol)

{"radical": "CO[C]1CC(OC)CCC1=O", "anion": "CO[C-]1CC(OC)CCC1=O", "electron_affinity_kcal_per_mol": 33.7}
{"radical": "COC1C[CH]C(=O)C(OC)C1", "anion": "COC1C[CH-]C(=O)C(OC)C1", "electron_affinity_kcal_per_mol": 42.9}
{"radical": "COc1cscc1C[O]", "anion": "COc1cscc1C[O-]", "electron_affinity_kcal_per_mol": 49.8}